A relaxed molecule, computed positions (Å). Atoms in the order of the SMILES, hydrogens last

OCCCSSCBr:

atom x y z
O1 2.195 0.070 -0.389
C2 1.414 -0.662 -1.318
C3 0.583 -1.745 -0.646
C4 -0.375 -1.211 0.411
S5 -1.653 -0.185 -0.391
S6 -2.445 0.861 1.158
C7 -1.552 2.405 1.076
Br8 0.307 2.332 1.684
H9 1.636 0.737 0.020
H10 2.117 -1.126 -2.008
H11 0.774 0.008 -1.897
H12 0.032 -2.300 -1.410
H13 1.256 -2.449 -0.155
H14 -0.873 -2.024 0.934
H15 0.152 -0.596 1.137
H16 -1.513 2.776 0.059
H17 -2.055 3.108 1.734

Bonds of each atom but hydrogen, with their lengths:
O1: C2 1.417, H9 0.962
C2: O1 1.417, C3 1.522, H10 1.089, H11 1.093
C3: C2 1.522, C4 1.523, H12 1.093, H13 1.091
C4: C3 1.523, S5 1.825, H14 1.087, H15 1.088
S5: C4 1.825, S6 2.030
S6: S5 2.030, C7 1.786
C7: S6 1.786, Br8 1.957, H16 1.083, H17 1.086
Br8: C7 1.957